Computed bond lengths and angles (gas phase, atoms numbered as in the SMILES, hydrogens last)

**Fc1c[nH]c(Br)n1**

bond	length (Å)
F1-C2	1.321
C2:C3	1.363
C3:N4	1.384
N4:C5	1.351
C5-Br6	1.856
C5:N7	1.308
N7:C2	1.355

angle	value (degrees)
F1-C2-C3	126.7
F1-C2-N7	120.1
C3-C2-N7	113.2
C2-C3-N4	103.3
C3-N4-C5	107.0
N4-C5-Br6	121.3
N4-C5-N7	113.0
Br6-C5-N7	125.7
C5-N7-C2	103.6

**Fc1c[nH]c(C(F)(F)F)n1**

bond	length (Å)
F1-C2	1.319
C2:C3	1.368
C3:N4	1.375
N4:C5	1.351
C5-C6	1.493
C6-F7	1.329
C6-F8	1.344
C6-F9	1.328
C5:N10	1.314
N10:C2	1.347

angle	value (degrees)
F1-C2-C3	126.5
F1-C2-N10	120.6
C3-C2-N10	112.9
C2-C3-N4	103.5
C3-N4-C5	107.1
N4-C5-C6	122.2
N4-C5-N10	112.6
C6-C5-N10	125.2
C5-C6-F7	112.1
C5-C6-F8	109.2
C5-C6-F9	112.2
F7-C6-F8	107.7
F7-C6-F9	107.7
F8-C6-F9	107.8